**Acidities, calculated (isolated molecules, 298.15 K, from a machine-learned potential, ±0.03 eV)**

C=Cc1cccc2ccc(CN)cc12

ion formed: atom; deprotonation enthalpy (eV)
C=Cc1cccc2ccc(C[NH-])cc12: N; 16.729

C=Cc1cccc2ccc(CO)cc12

C=Cc1cccc2ccc(C[O-])cc12: O; 15.848

C=Cc1cccc2ccc(N)cc12

C=Cc1cccc2ccc([NH-])cc12: N; 15.517